# Computed conformers (isolated molecules, atoms numbered as in the SMILES, hydrogens last, machine-learned potential, ±0.004 eV)

## C(=N\c1cccc2nccnc12)/[C@@H]1CCS1

{"conformer": "1", "shape": "C1-N2-C3-C4 -130°; N2-C1-C13-C14 -4°", "energy_above_the_lowest_ev": 0.000}
{"conformer": "2", "shape": "C1-N2-C3-C4 132°; N2-C1-C13-C14 -130°", "energy_above_the_lowest_ev": 0.006}
{"conformer": "3", "shape": "C1-N2-C3-C4 125°; N2-C1-C13-C14 -14°", "energy_above_the_lowest_ev": 0.016}
{"conformer": "4", "shape": "C1-N2-C3-C4 130°; N2-C1-C13-C14 -134°", "energy_above_the_lowest_ev": 0.018}
{"conformer": "5", "shape": "C1-N2-C3-C4 -130°; N2-C1-C13-C14 -133°", "energy_above_the_lowest_ev": 0.021}

## C(=N/c1cccc2ncncc12)/[C@@H]1CCCCCS1

{"conformer": "1", "shape": "C1-N2-C3-C4 103°; N2-C1-C13-C14 -120°", "energy_above_the_lowest_ev": 0.000}
{"conformer": "2", "shape": "C1-N2-C3-C4 96°; N2-C1-C13-C14 -124°", "energy_above_the_lowest_ev": 0.045}
{"conformer": "3", "shape": "C1-N2-C3-C4 89°; N2-C1-C13-C14 -113°", "energy_above_the_lowest_ev": 0.048}
{"conformer": "4", "shape": "C1-N2-C3-C4 103°; N2-C1-C13-C14 -124°", "energy_above_the_lowest_ev": 0.077}
{"conformer": "5", "shape": "C1-N2-C3-C4 -67°; N2-C1-C13-C14 -131°", "energy_above_the_lowest_ev": 0.089}

## C(=N\c1cccc2ncncc12)/[C@@H]1CCCCCS1

{"conformer": "1", "shape": "C1-N2-C3-C4 -48°; N2-C1-C13-C14 14°", "energy_above_the_lowest_ev": 0.000}
{"conformer": "2", "shape": "C1-N2-C3-C4 50°; N2-C1-C13-C14 14°", "energy_above_the_lowest_ev": 0.007}
{"conformer": "3", "shape": "C1-N2-C3-C4 -49°; N2-C1-C13-C14 12°", "energy_above_the_lowest_ev": 0.035}
{"conformer": "4", "shape": "C1-N2-C3-C4 49°; N2-C1-C13-C14 9°", "energy_above_the_lowest_ev": 0.052}
{"conformer": "5", "shape": "C1-N2-C3-C4 -53°; N2-C1-C13-C14 -116°", "energy_above_the_lowest_ev": 0.076}